Bond dissociation enthalpies of N#CCOC(=O)C(N)CO (computed, isolated molecules, 298.15 K, some bonds left out, machine-learned potential, ±0.5 kcal/mol):

bond	radicals formed	bond dissociation enthalpy (kcal/mol)
C-C	[C]#N + [CH2]OC(=O)C(N)CO	114.0
O-H	N#CCOC(=O)C(N)C[O] + hydrogen atom, [H]	107.0
N-H	N#CCOC(=O)C([NH])CO + hydrogen atom, [H]	102.6
C-O	N#CC[O] + NC([C]=O)CO	100.0
C-O	[CH2]C(N)C(=O)OCC#N + hydroxyl radical, [OH]	96.8
C-H	N#CCOC(=O)C(N)[CH]O + hydrogen atom, [H]	94.8
C-H	N#C[CH]OC(=O)C(N)CO + hydrogen atom, [H]	90.9
C-C	N#CCO[C]=O + N[CH]CO	89.4
C-N	N#CCOC(=O)[CH]CO + amino radical, [NH2]	82.4
C-H	N#CCOC(=O)[C](N)CO + hydrogen atom, [H]	80.1